**Acidities (calculated, isolated molecules, 298.15 K, ±2 kJ/mol)**

**CC(=O)Oc1c[nH]c2cc(CO)ccc12**

ion formed	atom	deprotonation enthalpy (kJ/mol)
CC(=O)Oc1c[n-]c2cc(CO)ccc12	N	1420.2
[CH2-]C(=O)Oc1c[nH]c2cc(CO)ccc12	C	1515.0
CC(=O)Oc1c[nH]c2cc(C[O-])ccc12	O	1537.9

**C[Si](C)(C)C(CBr)C(=O)O**

ion formed	atom	deprotonation enthalpy (kJ/mol)
C[Si](C)(C)C(CBr)C(=O)[O-]	O	1406.6

**CC(=O)CC1C(=O)NC(=O)C1C(C)C**

ion formed	atom	deprotonation enthalpy (kJ/mol)
CC(=O)CC1C(=O)[N-]C(=O)C1C(C)C	N	1420.5
CC(=O)C[C-]1C(=O)NC(=O)C1C(C)C	C	1464.1
CC(=O)[CH-]C1C(=O)NC(=O)C1C(C)C	C	1476.9
CC(=O)CC1C(=O)NC(=O)[C-]1C(C)C	C	1489.2
[CH2-]C(=O)CC1C(=O)NC(=O)C1C(C)C	C	1489.5